## Electron affinities of radicals, calculated (isolated molecules, 298.15 K, from a machine-learned potential, ±0.5 kcal/mol)

{"radical": "[CH2]C(=O)C1=NNCC1", "anion": "[CH2-]C(=O)C1=NNCC1", "electron_affinity_kcal_per_mol": 44.6}
{"radical": "CC(=O)C1=N[N]CC1", "anion": "CC(=O)C1=N[N-]CC1", "electron_affinity_kcal_per_mol": 52.0}